Conformers (computed, isolated molecules, atoms numbered as in the SMILES, hydrogens last, machine-learned potential, ±0.4 kJ/mol)

**C[C@@H]1[C@@H](Cl)C[C@@H]2CS[C@H](C(=O)Nc3cccc4c3CCC4)C[C@]21Br**

{"conformer": "1", "shape": "S8-C9-C10-O11 -9°; C9-C10-N12-C13 174°; C10-N12-C13-C14 7°; C5 on C6 equatorial; C10 on C9 axial; Br24 on C23 axial; C2 on C23 equatorial", "relative_energy_kj_per_mol": 0.0}
{"conformer": "2", "shape": "S8-C9-C10-O11 -140°; C9-C10-N12-C13 178°; C10-N12-C13-C14 -7°", "relative_energy_kj_per_mol": 4.2}
{"conformer": "3", "shape": "S8-C9-C10-O11 142°; C9-C10-N12-C13 -175°; C10-N12-C13-C14 -3°", "relative_energy_kj_per_mol": 4.5}
{"conformer": "4", "shape": "S8-C9-C10-O11 144°; C9-C10-N12-C13 -176°; C10-N12-C13-C14 4°", "relative_energy_kj_per_mol": 4.5}

**C[C@@H]1[C@@H](Cl)C[C@H]2CS[C@@H](C(=O)Nc3cccc4c3CCC4)C[C@]21Br**

{"conformer": "1", "shape": "S8-C9-C10-O11 -158°; C9-C10-N12-C13 177°; C10-N12-C13-C14 129°", "relative_energy_kj_per_mol": 0.0}
{"conformer": "2", "shape": "S8-C9-C10-O11 -155°; C9-C10-N12-C13 179°; C10-N12-C13-C14 130°", "relative_energy_kj_per_mol": 0.1}
{"conformer": "3", "shape": "S8-C9-C10-O11 105°; C9-C10-N12-C13 175°; C10-N12-C13-C14 4°", "relative_energy_kj_per_mol": 1.4}
{"conformer": "4", "shape": "S8-C9-C10-O11 121°; C9-C10-N12-C13 175°; C10-N12-C13-C14 14°", "relative_energy_kj_per_mol": 1.7}
{"conformer": "5", "shape": "S8-C9-C10-O11 -161°; C9-C10-N12-C13 -180°; C10-N12-C13-C14 124°", "relative_energy_kj_per_mol": 2.7}

**CSc1cc(/C=N\O)ncn1**

{"conformer": "1", "shape": "C1-S2-C3-C4 180°; C4-C5-C6-N7 179°; C6-N7-O8-H17 0°; hydrogen bond O8-H···N9 1.75 Å", "relative_energy_kj_per_mol": 0.0}
{"conformer": "2", "shape": "C1-S2-C3-C4 -180°; C4-C5-C6-N7 0°; C6-N7-O8-H17 -180°", "relative_energy_kj_per_mol": 3.0}
{"conformer": "3", "shape": "C1-S2-C3-C4 179°; C4-C5-C6-N7 147°; C6-N7-O8-H17 -178°", "relative_energy_kj_per_mol": 23.2}

**CCO[C@@H]1[C@@H]2[N@@](C)[C@]2(O)CC[C@@H](Br)C[C@@H]1N**

{"conformer": "1", "shape": "C1-C2-O3-C4 177°; C2-O3-C4-C5 -91°; N6-C8-O9-H27 -96°; C14-C15-N16-H36 46°", "relative_energy_kj_per_mol": 0.0}
{"conformer": "2", "shape": "C1-C2-O3-C4 -86°; C2-O3-C4-C5 -91°; N6-C8-O9-H27 -96°; C14-C15-N16-H36 -72°", "relative_energy_kj_per_mol": 4.4}
{"conformer": "3", "shape": "C1-C2-O3-C4 176°; C2-O3-C4-C5 -89°; N6-C8-O9-H27 -97°; C14-C15-N16-H36 166°", "relative_energy_kj_per_mol": 6.4}
{"conformer": "4", "shape": "C1-C2-O3-C4 176°; C2-O3-C4-C5 -89°; N6-C8-O9-H27 -97°; C14-C15-N16-H36 72°", "relative_energy_kj_per_mol": 12.3}
{"conformer": "5", "shape": "C1-C2-O3-C4 73°; C2-O3-C4-C5 -113°; N6-C8-O9-H27 -97°; C14-C15-N16-H36 168°", "relative_energy_kj_per_mol": 15.3}

**CCO[C@@H]1[C@H](N)C[C@@H](Br)CC[C@]2(O)[C@H]1[N@@]2C**

{"conformer": "1", "shape": "C1-C2-O3-C4 171°; C2-O3-C4-C5 -170°; C4-C5-N6-H24 60°; C11-C12-O13-H33 -142°", "relative_energy_kj_per_mol": 0.0}
{"conformer": "2", "shape": "C1-C2-O3-C4 -179°; C2-O3-C4-C5 -156°; C4-C5-N6-H24 -67°; C11-C12-O13-H33 53°", "relative_energy_kj_per_mol": 3.0}
{"conformer": "3", "shape": "C1-C2-O3-C4 84°; C2-O3-C4-C5 -158°; C4-C5-N6-H24 58°; C11-C12-O13-H33 -140°", "relative_energy_kj_per_mol": 4.7}
{"conformer": "4", "shape": "C1-C2-O3-C4 170°; C2-O3-C4-C5 -170°; C4-C5-N6-H24 -66°; C11-C12-O13-H33 52°", "relative_energy_kj_per_mol": 5.7}
{"conformer": "5", "shape": "C1-C2-O3-C4 -80°; C2-O3-C4-C5 -107°; C4-C5-N6-H24 54°; C11-C12-O13-H33 54°", "relative_energy_kj_per_mol": 6.9}

**CCO[C@@H]1[C@H](N)C[C@H](Br)CC[C@]2(O)[C@H]1[N@@]2C**

{"conformer": "1", "shape": "C1-C2-O3-C4 175°; C2-O3-C4-C5 -166°; C4-C5-N6-H24 174°; C11-C12-O13-H33 -146°", "relative_energy_kj_per_mol": 0.0}
{"conformer": "2", "shape": "C1-C2-O3-C4 84°; C2-O3-C4-C5 -156°; C4-C5-N6-H24 57°; C11-C12-O13-H33 -148°", "relative_energy_kj_per_mol": 4.1}
{"conformer": "3", "shape": "C1-C2-O3-C4 -177°; C2-O3-C4-C5 -80°; C4-C5-N6-H24 170°; C11-C12-O13-H33 52°", "relative_energy_kj_per_mol": 4.2}
{"conformer": "4", "shape": "C1-C2-O3-C4 -78°; C2-O3-C4-C5 -121°; C4-C5-N6-H24 44°; C11-C12-O13-H33 49°", "relative_energy_kj_per_mol": 7.8}
{"conformer": "5", "shape": "C1-C2-O3-C4 179°; C2-O3-C4-C5 -161°; C4-C5-N6-H24 47°; C11-C12-O13-H33 -70°", "relative_energy_kj_per_mol": 8.7}